Bonds broken and formed, calculated (isolated molecules, 298.15 K, bond dissociation enthalpies in kcal/mol, ±0.6 kcal/mol)

C#Cc1cnc(NC(C)=O)nc1 + chloromethane (CCl) -> CC(=O)Nc1ncc(C)cn1 + chloroacetylene (C#CCl): ΔH 9.9 kcal/mol
  broken: C-C in C#Cc1cnc(NC(C)=O)nc1 142.4, C-Cl in chloromethane (CCl) 83.6
  formed: C-C in CC(=O)Nc1ncc(C)cn1 106.5, C-Cl in chloroacetylene (C#CCl) 109.6